# Bonds broken and formed, computed (isolated molecules, 298.15 K, bond dissociation enthalpies in kcal/mol, ±0.5 kcal/mol)

N#CCC1CCC(=O)N1 + [H][H] (hydrogen) → CC#N (acetonitrile) + O=C1CCCN1: ΔH -8.4 kcal/mol
  broken: C-C in N#CCC1CCC(=O)N1 76.8, H-H in [H][H] (hydrogen) 104.1
  formed: C-H in CC#N (acetonitrile) 96.3, C-H in O=C1CCCN1 93.0